One bond to hydrogen stretched or pressed: calculated positions (Å) and forces (eV/Å, ±0.009); atoms in the order of the SMILES, hydrogens last

molecule,bond,relaxed length (Å),length (Å),"force on H, away from its neighbour (eV/Å)",energy above the relaxed shape (eV)
C[S@@](=O)CC(=O)Cc1ccc(C#N)cc1,C15–H26,1.08,1.19,-2.77,0.16

C[S@@](=O)CC(=O)Cc1ccc(C#N)cc1

{"atoms": ["C", "S", "O", "C", "C", "O", "C", "C", "C", "C", "C", "C", "N", "C", "C", "H", "H", "H", "H", "H", "H", "H", "H", "H", "H", "H"],
 "positions": [[-0.98, 1.49, -3.69], [-0.23, 0.02, -2.99], [1.14, 0.4, -2.55], [-1.27, -0.09, -1.5], [-1.25, 1.17, -0.67], [-2.18, 1.95, -0.72], [-0.01, 1.46, 0.15], [0.4, 0.31, 1.03], [1.42, -0.55, 0.65], [1.78, -1.63, 1.46], [1.1, -1.84, 2.66], [1.46, -2.95, 3.5], [1.75, -3.84, 4.17], [0.07, -0.98, 3.05], [-0.28, 0.08, 2.23], [-0.86, 2.33, -3.01], [-2.03, 1.3, -3.89], [-0.44, 1.68, -4.62], [-2.29, -0.3, -1.84], [-0.87, -0.95, -0.95], [0.79, 1.66, -0.58], [-0.21, 2.36, 0.73], [1.94, -0.39, -0.29], [2.58, -2.29, 1.17], [-0.45, -1.16, 3.98], [-1.15, 0.82, 2.56]],
 "forces": [[0.01, 0.01, -0.01], [0.01, 0.0, 0.0], [-0.01, 0.0, 0.0], [-0.03, -0.01, -0.01], [-0.03, 0.02, -0.01], [0.02, -0.02, 0.0], [0.01, 0.0, 0.01], [-0.09, 0.1, 0.02], [0.0, 0.0, 0.01], [-0.01, -0.01, 0.02], [0.0, 0.02, -0.02], [-0.02, 0.06, -0.04], [0.02, -0.06, 0.05], [-0.07, 0.06, 0.04], [-1.86, 1.55, 0.7], [0.0, 0.0, 0.0], [0.0, 0.0, 0.0], [-0.01, -0.01, 0.01], [0.02, 0.0, 0.01], [0.0, 0.0, 0.0], [0.0, 0.0, 0.0], [0.0, -0.01, 0.0], [-0.01, 0.0, 0.01], [0.01, -0.01, 0.0], [0.0, -0.01, 0.01], [2.04, -1.71, -0.77]]}